Isomers, computed (isolated molecules, 298.15 K)

**C13H17NO3S2 (±0.3 kcal/mol)**

isomer                                      enthalpy above the lowest of these (kcal/mol)
C[C@@H]1CCS[C@H]1NC(=O)c1ccccc1S(C)(=O)=O   0.0
C[C@@H]1CCS[C@@H]1NC(=O)c1ccccc1S(C)(=O)=O  1.2

**C9H10N2O4S (±0.3 kcal/mol)**

isomer                                  enthalpy above the lowest of these (kcal/mol)
CS(=O)(=O)C/N=C/c1ccc([N+](=O)[O-])cc1  0.0
CS(=O)(=O)C/N=C\c1ccc([N+](=O)[O-])cc1  4.5

**C4H10N2O (±0.17 kcal/mol)**

isomer        enthalpy above the lowest of these (kcal/mol)
CN(C)/C=N/CO  0.0
CN(C)/C=N\CO  7.7

**C9H8ClNO2S (±0.6 kcal/mol)**

isomer                           enthalpy above the lowest of these (kcal/mol)
CS(=O)(=O)c1cccc2cc(Cl)[nH]c12   0.0
CS(=O)(=O)c1cc2cccc(Cl)c2[nH]1   2.3
C#Cc1cccc(S(=O)(=O)NCCl)c1       44.6
C#CCNS(=O)(=O)c1cccc(Cl)c1       49.7
O=[N+]([O-])c1ccc(C(=S)CCCl)cc1  69.1
O=[N+]([O-])c1ccc(CC(=S)CCl)cc1  70.5

**C15H20F3NO3 (±0.9 kcal/mol)**

isomer                                                     enthalpy above the lowest of these (kcal/mol)
CO[C@@H](O[C@@H]1CNC[C@@H](C)[C@@H]1OC(F)(F)F)c1ccccc1     0.0
C[C@@H](c1cocn1)[C@@H]1[C@H]2CCC[C@@H]2COC[C@H]1OC(F)(F)F  3.2
CN(C)[C@@H]1C[C@H](OCOC(F)(F)F)[C@@H](Oc2ccccc2)C1         10.7

**C5H5NOS (±0.4 kcal/mol)**

isomer               enthalpy above the lowest of these (kcal/mol)
NC(=O)c1ccsc1        0.0
NC(=O)c1cccs1        0.1
Oc1cc(S)ccn1         4.7
Oc1ncccc1S           5.3
CC(=O)c1cncs1        12.3
Nc1cscc1C=O          14.9
Oc1cncc(S)c1         15.5
O=Cc1ccc(S)[nH]1     15.6
Nc1ccc(C=O)s1        17.2
c1ncc([C@@H]2CO2)s1  44.7
C=Cc1cc(S)no1        55.4
C=Cc1cc(S)on1        57.0